Acidities of Nc1ncc(C(F)(F)F)cn1 (calculated, isolated molecules, 298.15 K, from a machine-learned potential, ±2 kJ/mol)

ion formed	atom	deprotonation enthalpy (kJ/mol)
[NH-]c1ncc(C(F)(F)F)cn1	N	1460.6